# Proton affinities, calculated (isolated molecules, 298.15 K, from a machine-learned potential, ±0.5 kcal/mol)

## CC(=O)OC1CCC(C2CC2)C1

ion formed: atom; proton affinity (kcal/mol)
CC(=[OH+])OC1CCC(C2CC2)C1: O; 203.2
CC(=O)[OH+]C1CCC(C2CC2)C1: O; 185.9

## C=Cc1cccc([N+](=O)[O-])n1

C=Cc1cccc([N+](=O)[O-])[nH+]1: N; 212.3

## CSc1cccc(S(=O)(=O)NCCN)c1

CSc1cccc(S(=O)(=O)NCC[NH3+])c1: N; 228.7
C[SH+]c1cccc(S(=O)(=O)NCCN)c1: S; 198.9

## CC(C#N)CCO

CC(C#[NH+])CCO: N; 197.5
CC(C#N)CC[OH2+]: O; 191.6

## CCC1CC(F)CO1

CCC1CC(F)C[OH+]1: O; 196.6

## c1nnc2c(n1)SC1CCNC1C2

c1nc2c(n[nH+]1)CC1NCCC1S2: N; 227.6
c1n[nH+]c2c(n1)SC1CCNC1C2: N; 221.9
c1nnc2c(n1)SC1CC[NH2+]C1C2: N; 219.4
c1nnc2c([nH+]1)SC1CCNC1C2: N; 215.8
c1nnc2c(n1)[SH+]C1CCNC1C2: S; 188.6

## O=C1CCC(S)CC1[N+](=O)[O-]

O=[N+]([O-])C1CC(S)CCC1=[OH+]: O; 193.9
O=C1CCC([SH2+])CC1[N+](=O)[O-]: S; 186.7

## CC(=O)NC1CC(C(C)C)OC1=O

CC(=[OH+])NC1CC(C(C)C)OC1=O: O; 216.6

## CN(CC(N)=O)C(=O)CCO

CN(CC(N)=O)C(=[OH+])CCO: O; 224.8
CN(CC(N)=[OH+])C(=O)CCO: O; 219.3

## CN(C)C(=O)CCC=O

CN(C)C(=[OH+])CCC=O: O; 224.6

## CCNS(=O)(=O)COC(C)=O

CCNS(=O)(=O)COC(C)=[OH+]: O; 200.1
CCNS(=O)(=[OH+])COC(C)=O: O; 200.0
CCNS(=O)(=O)C[OH+]C(C)=O: O; 179.2